Conformers of CC(=O)O/N=C/C=C\[S@@](C)=O (calculated, isolated molecules, atoms numbered as in the SMILES, hydrogens last, ±0.1 kcal/mol)

conformer: shape | relative energy (kcal/mol)
1: C1-C2-O4-N5 179°; C2-O4-N5-C6 179°; N5-C6-C7-C8 178°; C7-C8-S9-C10 -121° | 0.00
2: C1-C2-O4-N5 179°; C2-O4-N5-C6 176°; N5-C6-C7-C8 -25°; C7-C8-S9-C10 97° | 0.87
3: C1-C2-O4-N5 -178°; C2-O4-N5-C6 -178°; N5-C6-C7-C8 -176°; C7-C8-S9-C10 117° | 1.35
4: C1-C2-O4-N5 178°; C2-O4-N5-C6 179°; N5-C6-C7-C8 -177°; C7-C8-S9-C10 118° | 1.37
5: C1-C2-O4-N5 0°; C2-O4-N5-C6 -179°; N5-C6-C7-C8 -176°; C7-C8-S9-C10 114° | 1.54